Geometry, computed (isolated molecules, Å, at the energy minimum):

O=CCO[SiH2]C(=O)O, C3H6O4Si

Rotational constants (GHz): 2.628, 1.386, 1.197

14
O=CCO[SiH2]C(=O)O C3H6O4Si
H 0.84 1.83 1.26
O 0.03 -0.13 -1.90
O -1.54 0.63 0.70
O 0.73 -0.80 1.08
H -0.64 -2.14 1.74
C -0.47 -1.48 0.89
H -0.43 -2.10 -0.01
H -2.64 -1.06 0.68
Si 1.21 0.65 0.48
H 2.67 0.55 0.41
O 0.83 1.96 -1.92
H 0.48 1.90 -2.82
C -1.65 -0.57 0.75
C 0.58 0.78 -1.32

N/C=C(/O)CBr, C3H6BrNO

Rotational constants (GHz): 4.267, 1.152, 0.970

12
N/C=C(/O)CBr C3H6BrNO
N 0.75 -1.43 -1.15
H 1.55 0.59 0.40
O -1.78 0.92 0.10
C -0.43 -0.78 -0.77
H 1.51 -1.32 -0.51
H 0.60 2.09 0.33
C 0.59 1.04 0.59
H 0.60 -2.41 -1.34
Br 0.39 1.05 2.56
C -0.54 0.33 -0.03
H -1.91 1.11 1.04
H -1.34 -1.18 -1.21

Nc1ccc(CC(=O)NCc2ccncc2)cc1, C14H15N3O

Rotational constants (GHz): 0.630, 0.233, 0.195

33
Nc1ccc(CC(=O)NCc2ccncc2)cc1 C14H15N3O
C 0.04 1.14 4.04
C 0.14 -1.78 -3.20
C -0.31 -2.80 -1.08
C 0.34 -2.84 -2.32
N -0.16 1.48 -0.29
H 1.55 2.61 0.02
H -2.58 1.00 -2.13
C -2.19 0.50 -1.24
C -0.23 1.61 2.76
H 1.03 -4.74 -2.14
H -1.24 1.77 2.43
H -0.82 0.09 -3.57
O -2.16 2.48 0.10
H 0.28 0.65 -0.64
H -1.64 -1.73 0.21
C -1.34 -0.68 -1.63
N 1.27 0.92 4.51
H 2.99 1.89 1.78
C -1.51 1.57 -0.41
N 1.22 -3.88 -2.63
H 0.64 -1.79 -4.17
C 0.60 2.41 0.51
C 0.84 1.90 1.91
C -1.14 -1.74 -0.75
H 3.28 1.03 4.09
H -0.17 -3.62 -0.38
H 1.35 -4.03 -3.61
C -0.68 -0.72 -2.86
H -3.06 0.18 -0.66
H 0.02 3.33 0.55
H -0.77 0.91 4.72
C 2.12 1.68 2.40
C 2.29 1.20 3.69

CS[C@H]1O[C@H]2CSCCCC[C@]2(N(C)C)[C@H](Br)C[C@@H]1C(F)F, C15H26BrF2NOS2

Rotational constants (GHz): 0.205, 0.185, 0.130

48
CS[C@H]1O[C@H]2CSCCCC[C@]2(N(C)C)[C@H](Br)C[C@@H]1C(F)F C15H26BrF2NOS2
C -1.07 0.45 -2.75
H 1.77 -3.36 -1.42
N -0.65 1.41 -1.75
H 0.76 -0.28 0.78
O -0.01 -1.48 -0.67
H 3.14 3.25 0.64
S 3.28 0.27 -0.08
H -0.95 3.03 -3.00
C -1.90 0.24 0.11
C -1.67 -2.90 2.37
C -0.58 0.92 -0.37
C 1.77 0.08 -1.08
H 2.18 -4.02 0.19
C 0.50 -0.20 -0.27
F -0.74 -2.48 3.27
H -2.38 2.65 -2.03
H -0.99 3.45 -1.29
C -1.29 2.70 -2.02
C -0.16 2.06 0.58
H -1.01 2.73 0.68
H 0.83 3.92 0.18
H 0.59 -2.26 1.13
H -0.82 0.85 -3.73
H 2.01 0.71 1.91
C -1.56 -2.10 1.09
F -2.89 -2.71 2.95
H 1.97 -0.79 -1.70
H -1.04 -0.23 2.06
H -2.36 -2.45 0.43
H 2.09 3.14 2.05
H 1.35 2.64 -0.86
H -0.55 -0.50 -2.62
H 1.63 0.93 -1.73
C 2.31 2.69 1.07
C -0.22 -2.37 0.41
H -2.28 -0.37 -0.70
C 1.54 -4.13 -0.69
C 2.76 1.26 1.34
H -1.53 -3.97 2.23
C 1.08 2.86 0.17
C -1.80 -0.61 1.38
H -2.74 -0.54 1.92
H -2.15 0.25 -2.74
H -0.02 1.63 1.57
S -0.20 -4.05 -0.23
H 1.71 -5.11 -1.13
Br -3.35 1.55 0.37
H 3.65 1.27 1.96

CS[C@H]1O[C@H]2CSCCCC[C@]2(N(C)C)[C@@H](Br)C[C@@H]1C(F)F, C15H26BrF2NOS2

Rotational constants (GHz): 0.224, 0.183, 0.143

48
CS[C@H]1O[C@H]2CSCCCC[C@]2(N(C)C)[C@@H](Br)C[C@@H]1C(F)F C15H26BrF2NOS2
C -0.79 2.96 0.11
H 1.88 -0.09 -1.93
H 3.45 -1.86 0.99
C -1.41 1.59 -0.23
H 0.07 2.53 3.49
C 0.02 2.19 2.46
H 0.56 -1.83 1.74
S 1.75 1.80 2.10
H -0.00 -0.01 1.10
C -1.35 -3.61 1.33
H -0.56 1.27 2.47
C 3.15 -2.75 1.54
H 2.87 -2.48 2.56
C 1.39 0.59 -2.61
H -2.69 -2.09 -0.34
C 1.70 1.09 0.42
H 2.10 1.39 -2.87
C -1.40 -0.66 -1.24
H -1.35 2.49 -2.61
H -1.96 -1.00 0.80
H 1.71 1.88 -0.32
H -1.84 1.14 0.66
H 3.98 -3.45 1.57
H -1.42 3.74 -0.32
H -1.65 3.41 2.03
F -2.53 -4.12 0.91
H 1.17 0.03 -3.52
C 0.62 -2.21 0.71
C -0.46 0.55 -0.90
F -1.61 -2.88 2.46
N 0.20 1.19 -2.02
H 0.17 3.05 -0.39
C -0.75 -2.71 0.26
C -0.65 1.77 -3.04
H -0.12 4.20 1.72
H -2.25 1.74 -0.91
O 1.12 -1.18 -0.12
Br -0.85 -1.74 -2.79
H -0.70 -4.43 1.61
H 2.65 0.55 0.34
C -0.66 3.26 1.61
H -2.33 -0.23 -1.61
C -1.75 -1.60 -0.09
C 0.56 0.10 0.18
H -0.02 2.32 -3.74
H -0.61 -3.34 -0.62
H -1.21 1.03 -3.62
S 1.79 -3.57 0.69

O=C(COC(F)(F)F)[C@H]1CO1, C5H5F3O3

Rotational constants (GHz): 2.305, 0.640, 0.590

16
O=C(COC(F)(F)F)[C@H]1CO1 C5H5F3O3
C 0.33 -0.30 -1.00
H 2.45 -0.42 -1.52
C -2.49 0.50 0.25
F -3.71 0.60 -0.23
H -0.32 -0.35 1.07
O -1.94 -0.64 -0.21
C 2.27 0.48 0.48
H 3.28 0.88 0.46
O -0.08 0.05 -2.07
C -0.57 -0.81 0.11
O 2.18 -0.93 0.54
H -0.41 -1.88 0.22
C 1.79 -0.28 -0.68
H 1.56 1.02 1.09
F -2.56 0.51 1.59
F -1.79 1.58 -0.09